Computed forces (±0.009 eV/Å), one bond to hydrogen stretched or pressed. Atoms in the order of the SMILES, hydrogens last

molecule,bond,relaxed length (Å),length (Å),"force on H, away from its neighbour (eV/Å)",energy above the relaxed shape (eV)
CC(=O)C[C@H](Cl)CCc1ccc(N)cc1,C10–H26,1.082,1.191,-2.765,0.166
C=C[C@H](OC/C=C\C(C)C)[C@@H]1CO1,C9–H25,1.090,1.198,-2.615,0.157
CO[C@](O)(Cl)CCF,C1–H10,1.084,0.998,3.781,0.149
CN(C)CO[N+](=O)[O-],C3–H13,1.088,1.198,-2.665,0.162